Bonds broken and formed, computed (isolated molecules, 298.15 K, bond dissociation enthalpies in kJ/mol, machine-learned potential, ±2 kJ/mol)

COCCC(O)=CC1CO1 + bromine (BrBr) → COCCBr + OC(Br)=CC1CO1; broken C-C in COCCC(O)=CC1CO1 438.8, Br-Br in bromine (BrBr) 192.5; formed C-Br in COCCBr 297.8, C-Br in OC(Br)=CC1CO1 334.4; ΔH 631.3 - 632.2 = -0.9 kJ/mol

O=CCC(O)c1ccco1 + water (O) → O=CCC(O)(O)c1ccco1 + hydrogen ([H][H]); broken C-H in O=CCC(O)c1ccco1 342.1, O-H in water (O) 496.4; formed C-O in O=CCC(O)(O)c1ccco1 358.7, H-H in hydrogen ([H][H]) 435.4; ΔH 838.5 - 794.1 = 44.4 kJ/mol

CS(=O)(=O)C1CCC(CN)CC1N + hydrogen peroxide (OO) → NCO + CS(=O)(=O)C1CCC(O)CC1N; broken C-C in CS(=O)(=O)C1CCC(CN)CC1N 338.3, O-O in hydrogen peroxide (OO) 209.5; formed C-O in NCO 386.6, C-O in CS(=O)(=O)C1CCC(O)CC1N 404.9; ΔH 547.8 - 791.5 = -243.7 kJ/mol